## Calculated electron affinities of radicals (isolated molecules, 298.15 K, ±0.5 kcal/mol)

radical: anion, electron affinity (kcal/mol)
[NH]C(C(=O)OCCl)C(F)(F)F: [NH-]C(C(=O)OCCl)C(F)(F)F, 50.0
N[C](C(=O)OCCl)C(F)(F)F: N[C-](C(=O)OCCl)C(F)(F)F, 52.1